Computed conformers (gas phase, atoms numbered as in the SMILES, hydrogens last, ±0.1 kcal/mol)

O=C(O)[C@@H]1C[C@H]2CC[C@@H](C(=O)Nc3ccccc3)C[C@H]2C1:

| conformer | shape | relative energy (kcal/mol) |
| --- | --- | --- |
| 1 | O1-C2-O3-H22 -1°; O1-C2-C4-C5 94°; C8-C9-C10-O11 69°; C9-C10-N12-C13 177°; C10-N12-C13-C14 -178°; C5 on C6 axial; C10 on C9 equatorial; C21 on C20 equatorial | 0.00 |
| 2 | O1-C2-O3-H22 -1°; O1-C2-C4-C5 91°; C8-C9-C10-O11 -118°; C9-C10-N12-C13 179°; C10-N12-C13-C14 1°; C5 on C6 axial; C10 on C9 equatorial; C21 on C20 equatorial | 1.64 |
| 3 | O1-C2-O3-H22 0°; O1-C2-C4-C5 103°; C8-C9-C10-O11 79°; C9-C10-N12-C13 175°; C10-N12-C13-C14 3° | 2.72 |
| 4 | O1-C2-O3-H22 0°; O1-C2-C4-C5 101°; C8-C9-C10-O11 29°; C9-C10-N12-C13 -173°; C10-N12-C13-C14 171° | 2.73 |
| 5 | O1-C2-O3-H22 0°; O1-C2-C4-C5 13°; C8-C9-C10-O11 48°; C9-C10-N12-C13 -179°; C10-N12-C13-C14 -178° | 2.80 |

O=C(O)[C@@H]1C[C@@H]2CC[C@@H](NO)CC[C@@H]21:

| conformer | shape | relative energy (kcal/mol) |
| --- | --- | --- |
| 1 | O1-C2-O3-H15 0°; O1-C2-C4-C5 10°; C8-C9-N10-O11 -163°; C9-N10-O11-H26 -125° | 0.00 |
| 2 | O1-C2-O3-H15 1°; O1-C2-C4-C5 14°; C8-C9-N10-O11 -162°; C9-N10-O11-H26 -126° | 0.17 |
| 3 | O1-C2-O3-H15 1°; O1-C2-C4-C5 14°; C8-C9-N10-O11 58°; C9-N10-O11-H26 125° | 1.13 |
| 4 | O1-C2-O3-H15 0°; O1-C2-C4-C5 -172°; C8-C9-N10-O11 -164°; C9-N10-O11-H26 -124° | 1.22 |
| 5 | O1-C2-O3-H15 0°; O1-C2-C4-C5 -171°; C8-C9-N10-O11 -55°; C9-N10-O11-H26 -124° | 1.52 |

O=C(O)[C@@H]1C[C@@H]2CC[C@@H](NO)CC[C@H]21:

| conformer | shape | relative energy (kcal/mol) |
| --- | --- | --- |
| 1 | O1-C2-O3-H15 0°; O1-C2-C4-C5 44°; C8-C9-N10-O11 -165°; C9-N10-O11-H26 -128° | 0.00 |
| 2 | O1-C2-O3-H15 0°; O1-C2-C4-C5 48°; C8-C9-N10-O11 -72°; C9-N10-O11-H26 126° | 0.04 |
| 3 | O1-C2-O3-H15 0°; O1-C2-C4-C5 52°; C8-C9-N10-O11 -54°; C9-N10-O11-H26 -123° | 0.54 |
| 4 | O1-C2-O3-H15 -1°; O1-C2-C4-C5 90°; C8-C9-N10-O11 -54°; C9-N10-O11-H26 -124° | 0.56 |